## Bonds broken and formed, computed (isolated molecules, 298.15 K, bond dissociation enthalpies in kcal/mol, ±0.4 kcal/mol)

N#CNC(=O)O + C → CNC#N + O=CO; broken N-C in N#CNC(=O)O 86.7, C-H in C 104.7; formed N-C in CNC#N 76.4, C-H in O=CO 98.4; ΔH 191.4 - 174.8 = 16.6 kcal/mol

NCNC(=O)O + O → O=C(O)O + NCN; broken C-N in NCNC(=O)O 102.0, O-H in O 118.6; formed C-O in O=C(O)O 111.2, N-H in NCN 99.8; ΔH 220.6 - 211.0 = 9.6 kcal/mol